Computed isomers (isolated molecules, 298.15 K)

**C12H15F3N2O2 (±0.8 kcal/mol)**

| isomer | relative enthalpy (kcal/mol) |
| --- | --- |
| CCN(C)c1c(C(=O)CC(F)(F)F)cc(O)nc1C | 0.0 |
| C#C[C@]12CCCC[C@H]1[C@H](C(N)=O)[C@@H](OC(F)(F)F)N2 | 13.3 |
| CC(C)c1cccc(OC(F)(F)F)c1/C=N/OCN | 34.5 |

**C4H8BNO4 (±0.2 kcal/mol)**

| isomer | relative enthalpy (kcal/mol) |
| --- | --- |
| O=C(CB(O)O)/N=C\CO | 0.0 |
| O=C(CB(O)O)/N=C/CO | 1.1 |

**C8H14O2 (±0.5 kcal/mol)**

| isomer | relative enthalpy (kcal/mol) |
| --- | --- |
| CCCOC(=O)CC1CC1 | 0.0 |
| CC(C)(C)C(=O)/C=C/CO | 1.7 |

**C14H19N (±0.7 kcal/mol)**

| isomer | relative enthalpy (kcal/mol) |
| --- | --- |
| c1cc2c(cn1)C[C@H]1CCCC[C@@H]1CC2 | 0.0 |
| c1cnc2c(c1)CCC[C@H]1CCCC[C@H]21 | 3.1 |
| c1cnc2c(c1)[C@H]1CCCCC[C@H]1CC2 | 4.6 |
| c1ccc(N[C@H]2C[C@H]3CCCC[C@H]32)cc1 | 25.1 |
| C#CCC(C)(C)c1ccccc1N(C)C | 61.7 |

**C20H24S2 (±0.3 kcal/mol)**

| isomer | relative enthalpy (kcal/mol) |
| --- | --- |
| c1ccc2c(CCC[C@]34CCCC[C@H]3SCS4)cccc2c1 | 0.0 |
| c1ccc2c(CCC[C@]34CCCC[C@@H]3SCS4)cccc2c1 | 0.9 |

**C16H22N4O (±0.3 kcal/mol)**

| isomer | relative enthalpy (kcal/mol) |
| --- | --- |
| N[C@H]1CCC[C@H]2c3nc(C(=O)N[C@H]4CCCN4)ccc3[C@@H]12 | 0.0 |
| N[C@H]1CCC[C@@H]2c3nc(C(=O)N[C@@H]4CCCN4)ccc3[C@H]12 | 0.3 |
| N[C@H]1CCC[C@@H]2c3nc(C(=O)N[C@H]4CCCN4)ccc3[C@@H]12 | 13.6 |
| N[C@H]1CCC[C@H]2c3nc(C(=O)N[C@H]4CCCN4)ccc3[C@H]12 | 14.1 |